**Conformers of CO[C@H]1CCC(=O)[C@@H](OC(C)=O)C1 (calculated, gas phase, atoms numbered as in the SMILES, hydrogens last, ±0.4 kJ/mol)**

conformer	shape	energy above the lowest (kJ/mol)
1	C1-O2-C3-C4 167°; C6-C8-O9-C10 -74°; C8-O9-C10-C11 172°	0.0
2	C1-O2-C3-C4 74°; C6-C8-O9-C10 -74°; C8-O9-C10-C11 172°	0.3
3	C1-O2-C3-C4 163°; C6-C8-O9-C10 -152°; C8-O9-C10-C11 -180°	6.4
4	C1-O2-C3-C4 77°; C6-C8-O9-C10 -150°; C8-O9-C10-C11 -180°	7.4
5	C1-O2-C3-C4 -58°; C6-C8-O9-C10 -76°; C8-O9-C10-C11 172°	8.6